# Effects of one substituent (computed, gas phase, 298.15 K, from a machine-learned potential, ±0.6 kcal/mol)

## Bond dissociation enthalpy

| substituent | molecule | product | bond dissociation enthalpy (kcal/mol) |
| --- | --- | --- | --- |
| amino | CSc1ccccc1N | CSc1cc[c]cc1N + [H] | 112.5 |
| methyl | CSc1ccccc1C | CSc1cc[c]cc1C + [H] | 112.6 |
| bromo | CSc1ccccc1Br | CSc1cc[c]cc1Br + [H] | 113.0 |
| acetyl | CSc1ccccc1C(C)=O | CSc1cc[c]cc1C(C)=O + [H] | 113.0 |
| cyano | CSc1ccccc1C#N | CSc1cc[c]cc1C#N + [H] | 113.7 |

| substituent | molecule | product | bond dissociation enthalpy (kcal/mol) |
| --- | --- | --- | --- |
| 2-hydroxyethyl | O=[N+]([O-])c1ccc(-c2ccc(CCO)[nH]2)cc1 | O=[N+]([O-])c1ccc(-c2[c]cc(CCO)[nH]2)cc1 + [H] | 118.9 |
| H | O=[N+]([O-])c1ccc(-c2ccc[nH]2)cc1 | O=[N+]([O-])c1ccc(-c2[c]cc[nH]2)cc1 + [H] | 118.9 |
| methyl | Cc1ccc(-c2ccc([N+](=O)[O-])cc2)[nH]1 | Cc1c[c]c(-c2ccc([N+](=O)[O-])cc2)[nH]1 + [H] | 119.0 |
| chloromethyl | O=[N+]([O-])c1ccc(-c2ccc(CCl)[nH]2)cc1 | O=[N+]([O-])c1ccc(-c2[c]cc(CCl)[nH]2)cc1 + [H] | 119.3 |
| cyano | N#Cc1ccc(-c2ccc([N+](=O)[O-])cc2)[nH]1 | N#Cc1c[c]c(-c2ccc([N+](=O)[O-])cc2)[nH]1 + [H] | 119.9 |

## Proton affinity

| substituent | molecule | product | proton affinity (kcal/mol) |
| --- | --- | --- | --- |
| fluoro | O=C(CF)c1cccc(-c2ccccc2)c1 | [OH+]=C(CF)c1cccc(-c2ccccc2)c1 | 206.2 |
| aminomethyl | NCCC(=O)c1cccc(-c2ccccc2)c1 | NCCC(=[OH+])c1cccc(-c2ccccc2)c1 | 209.6 |
| vinyl | C=CCC(=O)c1cccc(-c2ccccc2)c1 | C=CCC(=[OH+])c1cccc(-c2ccccc2)c1 | 212.3 |
| methylthio | CSCC(=O)c1cccc(-c2ccccc2)c1 | CSCC(=[OH+])c1cccc(-c2ccccc2)c1 | 213.1 |
| cyclopropyl | O=C(CC1CC1)c1cccc(-c2ccccc2)c1 | [OH+]=C(CC1CC1)c1cccc(-c2ccccc2)c1 | 214.7 |